**Calculated enthalpies of isomers of C10H21N (gas phase, 298.15 K, ±0.2 kcal/mol)**

isomer	relative enthalpy (kcal/mol)
CC(C)(C)[C@H]1CCC[C@@H](N)C1	0.0
CC(C)(C)[C@H]1CCC[C@H](N)C1	1.1